# Calculated isomers (gas phase, 298.15 K, ±0.2 kcal/mol)

## C11H13Cl

| isomer | relative enthalpy (kcal/mol) |
| --- | --- |
| CCc1cccc(/C=C/CCl)c1 | 0.0 |
| CCc1cccc(/C=C\CCl)c1 | 1.1 |

## C7H13NO2S

| isomer | relative enthalpy (kcal/mol) |
| --- | --- |
| C[C@H]1OSCCC[C@@H]1C(N)=O | 0.0 |
| C[C@H]1OSCCC[C@H]1C(N)=O | 1.1 |

## C15H22N2O4S2

| isomer | relative enthalpy (kcal/mol) |
| --- | --- |
| O=S(=O)(c1cnon1)[C@]12COCC[C@H]1[C@H]1CCCC[C@@H]1CCS2 | 0.0 |
| O=S(=O)(c1cnon1)[C@]12COCC[C@@H]1[C@H]1CCCC[C@@H]1CCS2 | 2.4 |
| O=S(=O)(c1cnon1)[C@]12COCC[C@H]1[C@@H]1CCCC[C@@H]1CCS2 | 3.2 |
| O=S(=O)(c1cnon1)[C@]12COCC[C@H]1[C@H]1CCCC[C@H]1CCS2 | 4.0 |

## C9H16FN

| isomer | relative enthalpy (kcal/mol) |
| --- | --- |
| C=C[C@H](N/C=C\F)C(C)(C)C | 0.0 |
| C=C[C@H](N/C=C/F)C(C)(C)C | 3.3 |